**Conformers, calculated (gas phase, atoms numbered as in the SMILES, hydrogens last, machine-learned potential, ±0.4 kJ/mol)**

**C[C@H](Cc1ccncc1)OC(=O)CCl**

conformer: shape | relative energy (kJ/mol)
- 1: C1-C2-C3-C4 72°; C2-C3-C4-C5 -104°; C1-C2-O10-C11 -159°; C2-O10-C11-O12 4°; O10-C11-C13-Cl14 70° | 0.00
- 2: C1-C2-C3-C4 73°; C2-C3-C4-C5 -104°; C1-C2-O10-C11 -157°; C2-O10-C11-O12 0°; O10-C11-C13-Cl14 179° | 0.27
- 3: C1-C2-C3-C4 -177°; C2-C3-C4-C5 -86°; C1-C2-O10-C11 -134°; C2-O10-C11-O12 7°; O10-C11-C13-Cl14 21° | 0.56
- 4: C1-C2-C3-C4 180°; C2-C3-C4-C5 97°; C1-C2-O10-C11 -83°; C2-O10-C11-O12 -1°; O10-C11-C13-Cl14 -68° | 0.69
- 5: C1-C2-C3-C4 -56°; C2-C3-C4-C5 -80°; C1-C2-O10-C11 -83°; C2-O10-C11-O12 2°; O10-C11-C13-Cl14 49° | 1.85

**COC(CCl)(OC)c1ccc(C(F)(F)F)cc1**

- 1: C1-O2-C3-C4 178°; O2-C3-C4-Cl5 -176°; O2-C3-O6-C7 63°; O2-C3-C8-C9 -42°; C10-C11-C12-F13 -154° | 0.00
- 2: C1-O2-C3-C4 -52°; O2-C3-C4-Cl5 -55°; O2-C3-O6-C7 57°; O2-C3-C8-C9 -165°; C10-C11-C12-F13 139° | 0.19
- 3: C1-O2-C3-C4 59°; O2-C3-C4-Cl5 176°; O2-C3-O6-C7 -55°; O2-C3-C8-C9 -28°; C10-C11-C12-F13 -89° | 9.62
- 4: C1-O2-C3-C4 180°; O2-C3-C4-Cl5 -48°; O2-C3-O6-C7 57°; O2-C3-C8-C9 -39°; C10-C11-C12-F13 -88° | 12.49
- 5: C1-O2-C3-C4 43°; O2-C3-C4-Cl5 55°; O2-C3-O6-C7 55°; O2-C3-C8-C9 179°; C10-C11-C12-F13 -155° | 23.03

**O=C1O[C@H](O)C[C@H]1c1ccccc1**

- 1: O3-C4-O5-H15 59°; C6-C7-C8-C9 -102° | 0.00
- 2: O3-C4-O5-H15 68°; C6-C7-C8-C9 -170° | 8.38
- 3: O3-C4-O5-H15 69°; C6-C7-C8-C9 -71° | 8.51
- 4: O3-C4-O5-H15 -66°; C6-C7-C8-C9 -103° | 11.56
- 5: O3-C4-O5-H15 -64°; C6-C7-C8-C9 -75° | 11.84

**CC(=O)C[C@H](Cc1ccc(Cl)cc1)N=O**

- 1: C1-C2-C4-C5 165°; C2-C4-C5-C6 -63°; C4-C5-C6-C7 -46°; C5-C6-C7-C8 -77°; C4-C5-N14-O15 -3° | 0.00
- 2: C1-C2-C4-C5 -149°; C2-C4-C5-C6 -168°; C4-C5-C6-C7 -53°; C5-C6-C7-C8 101°; C4-C5-N14-O15 -6° | 0.30
- 3: C1-C2-C4-C5 166°; C2-C4-C5-C6 -61°; C4-C5-C6-C7 -37°; C5-C6-C7-C8 -74°; C4-C5-N14-O15 -94° | 3.69
- 4: C1-C2-C4-C5 142°; C2-C4-C5-C6 -93°; C4-C5-C6-C7 49°; C5-C6-C7-C8 -113°; C4-C5-N14-O15 -147° | 6.22

**CC(C)c1cccc(C2CC2)c1**

- 1: C1-C2-C4-C5 62°; C7-C8-C9-C10 145° | 0.00
- 2: C1-C2-C4-C5 -117°; C7-C8-C9-C10 -55° | 3.88
- 3: C1-C2-C4-C5 62°; C7-C8-C9-C10 -126° | 4.13

**CSCC(=N)OCc1ccc(C#N)cc1**

- 1: C1-S2-C3-C4 73°; S2-C3-C4-N5 15°; C3-C4-O6-C7 -175°; C4-O6-C7-C8 81°; O6-C7-C8-C9 -107° | 0.00
- 2: C1-S2-C3-C4 60°; S2-C3-C4-N5 -103°; C3-C4-O6-C7 -166°; C4-O6-C7-C8 72°; O6-C7-C8-C9 -128° | 1.18
- 3: C1-S2-C3-C4 -73°; S2-C3-C4-N5 -16°; C3-C4-O6-C7 177°; C4-O6-C7-C8 178°; O6-C7-C8-C9 -48° | 2.28
- 4: C1-S2-C3-C4 -73°; S2-C3-C4-N5 -12°; C3-C4-O6-C7 178°; C4-O6-C7-C8 -176°; O6-C7-C8-C9 -93° | 2.82
- 5: C1-S2-C3-C4 179°; S2-C3-C4-N5 -1°; C3-C4-O6-C7 180°; C4-O6-C7-C8 -179°; O6-C7-C8-C9 91° | 13.31